Isomers, calculated (gas phase, 298.15 K):

C6H11O2P (±1.7 kJ/mol)

isomer: enthalpy above the lowest of these (kJ/mol)
C=C(C)C[P@H]OC(C)=O: 0
COC(=O)/C=C/P(C)C: 51

C5H9ClO2 (±0.8 kJ/mol)

O[C@H]1CCC[C@H](Cl)O1: 0
O[C@H]1CCC[C@@H](Cl)O1: 6

C6H10F3NS (±0.9 kJ/mol)

N[C@H]1CCC[C@@H](C(F)(F)F)S1: 0
N[C@H]1CCC[C@H](C(F)(F)F)S1: 3

C7H13NO (±0.8 kJ/mol)

CC[N@]1C[C@H]1CC(C)=O: 0
CC[N@]1C[C@@H]1CC(C)=O: 2

C7H11ClO2 (±0.8 kJ/mol)

C=C(COC)CO/C=C\Cl: 0
C=C(COC)CO/C=C/Cl: 2

C16H19N5O2 (±1.4 kJ/mol)

CC[C@]1(C)CN[C@]2(/C=C/c3ccnnc3)C[C@H](C#N)[C@]12[N+](=O)[O-]: 0
CC[C@]1(C)CN[C@]2(/C=C\c3ccnnc3)C[C@H](C#N)[C@]12[N+](=O)[O-]: 6
CC[C@]1(C)CN[C@]2(/C=C/c3ccnnc3)C[C@H](C#N)[C@@]12[N+](=O)[O-]: 147

C18H25NOS (±1.3 kJ/mol)

CCc1cc(CS[C@H]2CCC[C@@H](OC)C2)cc2[nH]ccc12: 0
CCc1cc(CS[C@H]2CCC[C@H](OC)C2)cc2[nH]ccc12: 0

C13H22N4O3S (±1.3 kJ/mol)

O=S(=O)(N[C@@]12CCCCC[C@@H]1CCCCC2)c1nnno1: 0
O=S(=O)(N[C@@]12CCCCC[C@H]1CCCCC2)c1nnno1: 12